Electron affinities of radicals, calculated (isolated molecules, 298.15 K, ±0.02 eV):

| radical | anion | electron affinity (eV) |
| --- | --- | --- |
| NC(=O)[CH]c1ccco1 | NC(=O)[CH-]c1ccco1 | 1.606 |
| C=CCC(C)C[O] | C=CCC(C)C[O-] | 1.976 |
| [NH]C(=O)Cc1ccco1 | [NH-]C(=O)Cc1ccco1 | 3.072 |